Molecules relaxed and distorted: calculated positions (Å); atoms in the order of the SMILES, hydrogens last

## N#CCc1cccc(/C=C/C2CC2)c1

0.29 eV higher:
27
positions
N -0.36 -4.93 1.86
C -0.30 -3.91 2.41
C -0.23 -2.61 3.09
C 0.46 -1.56 2.25
C 1.80 -1.25 2.46
C 2.42 -0.30 1.66
C 1.71 0.35 0.66
C 0.36 0.06 0.44
C -0.44 0.72 -0.60
C -0.12 1.85 -1.24
C -0.92 2.48 -2.31
C -0.67 2.08 -3.75
C -1.96 1.72 -3.07
C -0.33 -0.93 1.23
H -1.25 -2.31 3.33
H 0.30 -2.75 4.03
H 2.35 -1.76 3.23
H 3.46 -0.07 1.81
H 2.22 1.07 0.03
H -1.39 0.24 -0.83
H 0.80 2.36 -0.98
H -1.11 3.53 -2.17
H -0.68 2.86 -4.50
H 0.04 1.29 -3.91
H -2.85 2.25 -3.37
H -2.11 0.68 -2.83
H -1.29 -1.15 1.07

Relaxed:
27
positions
N -0.36 -4.93 1.86
C -0.30 -3.91 2.41
C -0.23 -2.61 3.09
C 0.46 -1.56 2.25
C 1.80 -1.25 2.46
C 2.42 -0.30 1.66
C 1.71 0.35 0.66
C 0.36 0.06 0.44
C -0.44 0.72 -0.60
C -0.12 1.85 -1.24
C -0.92 2.48 -2.31
C -0.67 2.08 -3.75
C -1.96 1.72 -3.07
C -0.25 -0.91 1.24
H -1.25 -2.31 3.33
H 0.30 -2.75 4.03
H 2.35 -1.76 3.23
H 3.46 -0.07 1.81
H 2.22 1.07 0.03
H -1.39 0.24 -0.83
H 0.80 2.36 -0.98
H -1.11 3.53 -2.17
H -0.68 2.86 -4.50
H 0.04 1.29 -3.91
H -2.85 2.25 -3.37
H -2.11 0.68 -2.83
H -1.29 -1.15 1.07

## C#C[C@@H]1C(=O)NC(=O)[C@H]1OC

0.48 eV higher:
18
positions
C -0.50 -2.56 2.18
C -0.68 -1.74 1.27
C -0.84 -0.80 0.22
C -0.73 -1.49 -1.20
O -1.40 -2.33 -1.62
N 0.37 -0.92 -1.77
C 0.95 0.09 -1.07
O 1.97 0.73 -1.42
C 0.21 0.31 0.20
O -0.52 1.56 0.12
C 0.32 2.69 0.33
H -0.33 -3.25 2.94
H -1.87 -0.36 0.25
H 0.68 -1.18 -2.63
H 0.79 0.31 1.09
H -0.35 3.56 0.32
H 1.05 2.75 -0.44
H 0.81 2.63 1.31

Relaxed:
18
positions
C -0.49 -2.55 2.16
C -0.68 -1.76 1.28
C -0.87 -0.79 0.21
C -0.72 -1.48 -1.16
O -1.41 -2.34 -1.62
N 0.38 -0.91 -1.78
C 0.99 0.10 -1.07
O 1.98 0.70 -1.42
C 0.17 0.34 0.20
O -0.52 1.56 0.11
C 0.32 2.69 0.33
H -0.34 -3.26 2.94
H -1.87 -0.35 0.26
H 0.70 -1.21 -2.69
H 0.82 0.31 1.08
H -0.34 3.56 0.33
H 1.06 2.80 -0.46
H 0.82 2.61 1.29